Electron affinities of radicals (calculated, gas phase, 298.15 K, ±0.5 kcal/mol)

radical	anion	electron affinity (kcal/mol)
C=C[C](N)C(=O)OCC(F)(F)F	C=C[C-](N)C(=O)OCC(F)(F)F	37.9
C=CC([NH])C(=O)OCC(F)(F)F	C=CC([NH-])C(=O)OCC(F)(F)F	38.2
[NH]Cc1ccc(F)cn1	[NH-]Cc1ccc(F)cn1	27.7
CC(C)c1cccc(C(=O)[CH]N)c1	CC(C)c1cccc(C(=O)[CH-]N)c1	31.6
CC(C)c1cccc(C(=O)C[NH])c1	CC(C)c1cccc(C(=O)C[NH-])c1	34.6